# Calculated effects of one substituent (isolated molecules, 298.15 K, ±0.02 eV)

## Bond dissociation enthalpy

substituent,molecule,product,bond dissociation enthalpy (eV)
methyl,Cc1cccc(CCC#N)c1,Cc1cccc(C[CH]C#N)c1 + [H],4.048
methoxy,COc1cccc(CCC#N)c1,COc1cccc(C[CH]C#N)c1 + [H],4.055
tert-butyl,CC(C)(C)c1cccc(CCC#N)c1,CC(C)(C)c1cccc(C[CH]C#N)c1 + [H],4.060
hydroxymethyl,N#CCCc1cccc(CO)c1,N#C[CH]Cc1cccc(CO)c1 + [H],4.061
acetyl,CC(=O)c1cccc(CCC#N)c1,CC(=O)c1cccc(C[CH]C#N)c1 + [H],4.065
aminomethyl,N#CCCc1cccc(CN)c1,N#C[CH]Cc1cccc(CN)c1 + [H],4.066
phenyl,N#CCCc1cccc(-c2ccccc2)c1,N#C[CH]Cc1cccc(-c2ccccc2)c1 + [H],4.069
carbamoyl,N#CCCc1cccc(C(N)=O)c1,N#C[CH]Cc1cccc(C(N)=O)c1 + [H],4.076

## Deprotonation enthalpy

substituent,molecule,product,deprotonation enthalpy (eV)
methylsulfonyl,COCNCS(C)(=O)=O,COC[N-]CS(C)(=O)=O,15.688
trifluoromethyl,COCNCC(F)(F)F,COC[N-]CC(F)(F)F,16.031
acetyl,COCNCC(C)=O,COC[N-]CC(C)=O,16.223
hydroxy,COCNCO,COC[N-]CO,16.245
phenyl,COCNCc1ccccc1,COC[N-]Cc1ccccc1,16.271
dimethylamino,COCNCN(C)C,COC[N-]CN(C)C,16.413
cyclopropyl,COCNCC1CC1,COC[N-]CC1CC1,16.464
methyl,CCNCOC,CC[N-]COC,16.552

## Proton affinity

substituent,molecule,product,proton affinity (eV)
methylsulfonyl,CS(=O)(=O)c1cccc(S(=O)(=O)NCF)c1,CS(=O)(=O)c1cccc(S(=O)(=[OH+])NCF)c1,8.129
fluoro,O=S(=O)(NCF)c1cccc(F)c1,O=S(=[OH+])(NCF)c1cccc(F)c1,8.150
methoxycarbonyl,COC(=O)c1cccc(S(=O)(=O)NCF)c1,COC(=O)c1cccc(S(=O)(=[OH+])NCF)c1,8.301
acetyl,CC(=O)c1cccc(S(=O)(=O)NCF)c1,CC(=O)c1cccc(S(=O)(=[OH+])NCF)c1,8.304
carbamoyl,NC(=O)c1cccc(S(=O)(=O)NCF)c1,NC(=O)c1cccc(S(=O)(=[OH+])NCF)c1,8.319
methylthio,CSc1cccc(S(=O)(=O)NCF)c1,CSc1cccc(S(=O)(=[OH+])NCF)c1,8.362
methyl,Cc1cccc(S(=O)(=O)NCF)c1,Cc1cccc(S(=O)(=[OH+])NCF)c1,8.441
dimethylamino,CN(C)c1cccc(S(=O)(=O)NCF)c1,CN(C)c1cccc(S(=O)(=[OH+])NCF)c1,8.646